**Conformers (computed, gas phase, atoms numbered as in the SMILES, hydrogens last, ±0.1 kcal/mol)**

CP(C)c1cncc(NC(=O)N[C@@]2(S)CN[C@H]2C=O)c1

| conformer | shape | relative energy (kcal/mol) |
| --- | --- | --- |
| 1 | C1-P2-C4-C5 -171°; C7-C8-N9-C10 121°; C8-N9-C10-O11 -172°; N9-C10-N12-C13 170°; C10-N12-C13-S14 -66°; hydrogen bond N12-H···O19 2.14 Å | 0.00 |
| 2 | C1-P2-C4-C5 117°; C7-C8-N9-C10 -172°; C8-N9-C10-O11 -2°; N9-C10-N12-C13 171°; C10-N12-C13-S14 -68°; hydrogen bond N12-H···O19 2.17 Å | 0.38 |
| 3 | C1-P2-C4-C5 52°; C7-C8-N9-C10 10°; C8-N9-C10-O11 0°; N9-C10-N12-C13 172°; C10-N12-C13-S14 -67°; hydrogen bond N12-H···O19 2.15 Å | 1.39 |
| 4 | C1-P2-C4-C5 7°; C7-C8-N9-C10 5°; C8-N9-C10-O11 1°; N9-C10-N12-C13 172°; C10-N12-C13-S14 -67°; hydrogen bond N12-H···O19 2.13 Å | 1.72 |
| 5 | C1-P2-C4-C5 119°; C7-C8-N9-C10 -173°; C8-N9-C10-O11 1°; N9-C10-N12-C13 3°; C10-N12-C13-S14 178°; hydrogen bond N9-H···N16 1.90 Å | 3.53 |

CP(C)c1cncc(OC(F)(F)F)c1

| conformer | shape | relative energy (kcal/mol) |
| --- | --- | --- |
| 1 | C1-P2-C4-C5 129°; C7-C8-O9-C10 -178°; C8-O9-C10-F11 60° | 0.00 |
| 2 | C1-P2-C4-C5 12°; C7-C8-O9-C10 -171°; C8-O9-C10-F11 56° | 0.29 |
| 3 | C1-P2-C4-C5 51°; C7-C8-O9-C10 -179°; C8-O9-C10-F11 180° | 0.41 |
| 4 | C1-P2-C4-C5 129°; C7-C8-O9-C10 0°; C8-O9-C10-F11 -61° | 0.59 |
| 5 | C1-P2-C4-C5 51°; C7-C8-O9-C10 0°; C8-O9-C10-F11 -61° | 0.70 |

CP(C)c1cncc(S(C)(=O)=O)c1CCO

| conformer | shape | relative energy (kcal/mol) |
| --- | --- | --- |
| 1 | C1-P2-C4-C5 -40°; C7-C8-S9-C10 104°; C8-C13-C14-C15 -99°; C13-C14-C15-O16 48°; C14-C15-O16-H32 49°; hydrogen bond O16-H···O12 1.96 Å | 0.00 |
| 2 | C1-P2-C4-C5 -46°; C7-C8-S9-C10 103°; C8-C13-C14-C15 -88°; C13-C14-C15-O16 154°; C14-C15-O16-H32 -73° | 1.98 |
| 3 | C1-P2-C4-C5 96°; C7-C8-S9-C10 82°; C8-C13-C14-C15 82°; C13-C14-C15-O16 48°; C14-C15-O16-H32 50° | 2.51 |
| 4 | C1-P2-C4-C5 -73°; C7-C8-S9-C10 10°; C8-C13-C14-C15 90°; C13-C14-C15-O16 -146°; C14-C15-O16-H32 70°; hydrogen bond O16-H···O11 2.28 Å | 4.26 |

CP(C)c1cncc2c1cnc1cc(CNC(F)F)cnc12

| conformer | shape | relative energy (kcal/mol) |
| --- | --- | --- |
| 1 | C1-P2-C4-C5 -4°; C13-C14-C15-N16 -122°; C14-C15-N16-C17 69°; C15-N16-C17-F18 63° | 0.00 |
| 2 | C1-P2-C4-C5 4°; C13-C14-C15-N16 -126°; C14-C15-N16-C17 70°; C15-N16-C17-F18 64° | 0.02 |
| 3 | C1-P2-C4-C5 4°; C13-C14-C15-N16 128°; C14-C15-N16-C17 172°; C15-N16-C17-F18 65° | 0.05 |
| 4 | C1-P2-C4-C5 -3°; C13-C14-C15-N16 125°; C14-C15-N16-C17 173°; C15-N16-C17-F18 63° | 0.05 |
| 5 | C1-P2-C4-C5 4°; C13-C14-C15-N16 -41°; C14-C15-N16-C17 173°; C15-N16-C17-F18 63° | 0.20 |

CP(C)c1cncc2cccc(C#Cc3ccccn3)c12

| conformer | shape | relative energy (kcal/mol) |
| --- | --- | --- |
| 1 | C1-P2-C4-C5 -107° | 0.00 |
| 2 | C1-P2-C4-C5 107° | 2.48 |

CP(C)c1cncc2ccnnc12

| conformer | shape | relative energy (kcal/mol) |
| --- | --- | --- |
| 1 | C1-P2-C4-C5 116° | 0.00 |
| 2 | C1-P2-C4-C5 128° | 0.63 |
| 3 | C1-P2-C4-C5 50° | 4.02 |